Acidities of NCC=CC=NB(O)O, computed (isolated molecules, 298.15 K, from a machine-learned potential, ±0.5 kcal/mol):

{"ion_formed": "NCC=CC=NB([O-])O", "atom": "O", "deprotonation_enthalpy_kcal_per_mol": 355.5}